Geometry and vibrations, calculated (gas phase, Å, at the energy minimum)

**C#C[C@@H]1CC[C@H](CO)C1, C8H12O**

21
C#C[C@@H]1CC[C@H](CO)C1
H -0.5883 -1.5436 -2.2781
H 1.4115 -1.8148 0.3796
C 0.3778 -0.2582 1.4515
H -3.2030 0.6345 2.0084
H -0.3244 0.0905 -2.8885
C -2.1851 0.3745 1.8544
C 0.5088 -1.2184 0.2517
C -0.5181 -0.4901 -1.9863
H -0.1834 1.6208 -0.5371
H 0.7871 -0.6970 2.3613
H 2.2489 0.7205 1.0671
H -0.3305 -1.9116 0.1911
H 1.4991 1.7005 -1.0517
C -1.0221 0.0920 1.6977
H 0.9927 1.8494 1.5886
H 1.5416 -0.6091 -1.5476
H -1.8538 -0.2693 -0.5687
C 0.7821 1.1178 -0.4765
O -1.7651 -0.0300 -1.4965
C 1.1873 0.9634 0.9877
C 0.6367 -0.3219 -1.0082

Vibrational wavenumbers, cm⁻¹: 85, 111, 154, 186, 261, 278, 313, 351, 424, 507, 592, 601, 645, 655, 731, 766, 826, 855, 909, 945, 972, 1000, 1009, 1046, 1065, 1126, 1134, 1182, 1194, 1219, 1252, 1257, 1305, 1325, 1329, 1348, 1357, 1373, 1398, 1436, 1492, 1501, 1513, 1521, 2163, 3000, 3044, 3045, 3058, 3064, 3076, 3080, 3104, 3112, 3120, 3460, 3784
Zero-point energy: 482.4 kJ/mol
Entropy at 298.15 K (vibrations below 60 cm^-1 counted as 60): 385.1 J/(mol K)
Rotational constants (GHz): 2.067, 1.616, 1.188

**C1CC1[C@@H]1CC[C@H](C2CC2)C1, C11H18**

29
C1CC1[C@@H]1CC[C@H](C2CC2)C1
H 1.5991 -0.3745 0.8209
H -1.5418 -0.2216 -1.2618
C -1.7890 1.1355 3.1200
H -0.8876 1.0437 -2.3019
H 0.1546 0.2301 3.7089
C -0.2577 0.8077 1.0419
H 2.5700 -2.6982 -2.2368
H 0.1156 -1.2833 0.5931
C -0.7846 0.5658 -1.3280
H -0.3747 2.4519 -0.3833
C -0.9199 1.5344 -0.1550
H -1.9818 -0.4302 1.5832
H 1.3499 0.7098 -1.3308
H 0.3835 1.5031 1.5887
H -1.9506 1.8130 0.0631
H -1.2751 -0.8746 3.9322
H -1.3880 2.1359 3.1930
H 3.0828 -1.0076 -1.7979
C 2.3155 -1.6498 -2.2054
H 0.1908 -2.0837 -1.8068
H 1.1439 -1.7765 -4.0929
C 0.5937 -0.3173 0.4054
H 1.6621 -0.0891 -3.6475
C -1.2698 0.2644 2.0152
H -2.8241 1.0391 3.4093
C -0.8615 -0.0123 3.4325
C 0.5944 -0.0528 -1.1041
C 0.8888 -1.2650 -1.9387
C 1.4615 -1.0979 -3.3165

Vibrational wavenumbers, cm⁻¹: 11, 62, 82, 128, 169, 197, 265, 293, 332, 407, 423, 493, 534, 647, 747, 782, 806, 828, 830, 838, 877, 903, 912, 927, 937, 948, 978, 992, 1008, 1044, 1046, 1050, 1067, 1071, 1072, 1089, 1135, 1137, 1142, 1172, 1200, 1202, 1220, 1224, 1225, 1245, 1258, 1281, 1300, 1312, 1320, 1341, 1344, 1358, 1434, 1444, 1473, 1473, 1490, 1496, 1509, 1518, 1520, 2993, 3021, 3028, 3031, 3047, 3091, 3095, 3100, 3133, 3139, 3139, 3140, 3145, 3146, 3225, 3226, 3238, 3239
Zero-point energy: 698.3 kJ/mol
Entropy at 298.15 K (vibrations below 60 cm^-1 counted as 60): 431.2 J/(mol K)
Rotational constants (GHz): 2.882, 0.525, 0.473

**C=C[C@@H]1CC[C@H](C=C)C1, C9H14**

23
C=C[C@@H]1CC[C@H](C=C)C1
H 0.8315 -2.4558 1.3790
H -0.4043 1.2103 -1.4093
C -2.0595 1.4809 -0.1247
C 1.2688 -2.1752 0.4244
C 0.3773 1.4916 0.5943
H 1.1732 -0.0371 1.9230
C -0.5810 -0.5720 -0.2335
H 2.3775 0.5726 0.8045
H -2.4595 1.2811 0.8660
H -0.1010 1.8496 1.5065
H 2.5098 -2.7938 -1.1613
C -0.6903 0.9485 -0.3872
H -1.0167 -1.1161 -1.0703
H -1.0985 -0.8881 0.6786
C 0.9210 -0.8114 -0.0693
C 2.0576 -3.0418 -0.2097
H 0.9007 2.3415 0.1595
H -3.7845 2.5223 -0.7463
C 1.3247 0.3126 0.8999
H 2.2714 -4.0168 0.2033
C -2.7974 2.1639 -0.9989
H 1.4068 -0.6482 -1.0360
H -2.4276 2.3815 -1.9926

Vibrational wavenumbers, cm⁻¹: 27, 71, 96, 101, 254, 284, 316, 336, 397, 471, 552, 621, 660, 694, 780, 863, 883, 931, 931, 952, 966, 987, 992, 1021, 1022, 1034, 1071, 1082, 1145, 1162, 1215, 1242, 1262, 1274, 1292, 1304, 1320, 1324, 1336, 1341, 1352, 1372, 1464, 1468, 1490, 1493, 1516, 1692, 1694, 3014, 3027, 3036, 3042, 3057, 3094, 3102, 3113, 3126, 3127, 3144, 3145, 3235, 3235
Zero-point energy: 542.2 kJ/mol
Entropy at 298.15 K (vibrations below 60 cm^-1 counted as 60): 403.1 J/(mol K)
Rotational constants (GHz): 4.051, 0.819, 0.728